Computed conformers (isolated molecules, atoms numbered as in the SMILES, hydrogens last, ±0.4 kJ/mol)

O=C(O)c1cccc(C(=O)CBr)c1

conformer,shape,relative energy (kJ/mol)
1,O1-C2-O3-H14 0°; O1-C2-C4-C5 -179°; C7-C8-C9-O10 3°; C8-C9-C11-Br12 74°,0.0
2,O1-C2-O3-H14 0°; O1-C2-C4-C5 0°; C7-C8-C9-O10 1°; C8-C9-C11-Br12 74°,0.2
3,O1-C2-O3-H14 0°; O1-C2-C4-C5 -1°; C7-C8-C9-O10 -180°; C8-C9-C11-Br12 -75°,1.7
4,O1-C2-O3-H14 0°; O1-C2-C4-C5 179°; C7-C8-C9-O10 -178°; C8-C9-C11-Br12 74°,3.4
5,O1-C2-O3-H14 0°; O1-C2-C4-C5 0°; C7-C8-C9-O10 1°; C8-C9-C11-Br12 180°,6.2

O=C(CC(F)F)[C@@H](O)CO

conformer,shape,relative energy (kJ/mol)
1,O1-C2-C3-C4 121°; C2-C3-C4-F5 68°; O1-C2-C7-O8 6°; C2-C7-O8-H15 -11°; C2-C7-C9-O10 -54°; hydrogen bond O8-H···O1 1.99 Å,0.0
2,O1-C2-C3-C4 1°; C2-C3-C4-F5 -76°; O1-C2-C7-O8 9°; C2-C7-O8-H15 -12°; C2-C7-C9-O10 -53°; hydrogen bond O8-H···O1 1.99 Å,0.2
3,O1-C2-C3-C4 35°; C2-C3-C4-F5 -173°; O1-C2-C7-O8 -3°; C2-C7-O8-H15 3°; C2-C7-C9-O10 -177°; hydrogen bond O8-H···O1 2.02 Å,2.8
4,O1-C2-C3-C4 -28°; C2-C3-C4-F5 174°; O1-C2-C7-O8 -130°; C2-C7-O8-H15 86°; C2-C7-C9-O10 -66°; hydrogen bond O8-H···O10 2.25 Å,4.6
5,O1-C2-C3-C4 -66°; C2-C3-C4-F5 -64°; O1-C2-C7-O8 -125°; C2-C7-O8-H15 86°; C2-C7-C9-O10 -66°; hydrogen bond O8-H···O10 2.23 Å; hydrogen bond O10-H···O1 2.29 Å,4.8

OCCSCCCl

conformer,shape,relative energy (kJ/mol)
1,H8-O1-C2-C3 53°; O1-C2-C3-S4 -59°; C2-C3-S4-C5 -77°; C3-S4-C5-C6 -82°; S4-C5-C6-Cl7 179°,0.0
2,H8-O1-C2-C3 -41°; O1-C2-C3-S4 56°; C2-C3-S4-C5 66°; C3-S4-C5-C6 -98°; S4-C5-C6-Cl7 -179°,1.4
3,H8-O1-C2-C3 61°; O1-C2-C3-S4 -60°; C2-C3-S4-C5 120°; C3-S4-C5-C6 -75°; S4-C5-C6-Cl7 179°,2.3
4,H8-O1-C2-C3 -51°; O1-C2-C3-S4 59°; C2-C3-S4-C5 74°; C3-S4-C5-C6 174°; S4-C5-C6-Cl7 -180°,4.2
5,H8-O1-C2-C3 -42°; O1-C2-C3-S4 55°; C2-C3-S4-C5 62°; C3-S4-C5-C6 85°; S4-C5-C6-Cl7 -74°,4.9

CCc1nc(Br)co1

conformer,shape,relative energy (kJ/mol)
1,C1-C2-C3-N4 0°,0.0
2,C1-C2-C3-N4 112°,1.0